Computed deprotonation enthalpies (isolated molecules, 298.15 K, machine-learned potential, ±2 kJ/mol)

C=CCNC(=O)C(CN)C(C)(C)C

ion formed: atom | deprotonation enthalpy (kJ/mol)
C=CC[N-]C(=O)C(CN)C(C)(C)C: N | 1471.6
C=CCNC(=O)[C-](CN)C(C)(C)C: C | 1552.7

CN(CC#N)[N+](=O)[O-]

CN([CH-]C#N)[N+](=O)[O-]: C | 1464.5